Calculated reaction energies (isolated molecules, 298.15 K, ±3 kJ/mol)

{"reaction": "CC#CC(O)(O)CSC + OO (hydrogen peroxide) → CC#CC(O)(O)CS(C)=O + O (water)", "type": "oxidation of the sulfur atom with hydrogen peroxide", "delta_h_kj_per_mol": -219.5}
{"reaction": "CC#CC(O)(O)CSC → CC#CC(O)=CSC + O (water)", "type": "loss of water", "delta_h_kj_per_mol": 54.1}